Conformers (computed, gas phase, atoms numbered as in the SMILES, hydrogens last, ±0.4 kJ/mol)

C=CCCC=C=CCc1ccccc1

{"conformer": "1", "shape": "C1-C2-C3-C4 117°; C2-C3-C4-C5 176°; C3-C4-C5-C6 -113°; C6-C7-C8-C9 -10°; C7-C8-C9-C10 -86°", "delta_e_kj_per_mol": 0.00}
{"conformer": "2", "shape": "C1-C2-C3-C4 119°; C2-C3-C4-C5 -178°; C3-C4-C5-C6 -115°; C6-C7-C8-C9 116°; C7-C8-C9-C10 -72°", "delta_e_kj_per_mol": 5.24}
{"conformer": "3", "shape": "C1-C2-C3-C4 116°; C2-C3-C4-C5 -66°; C3-C4-C5-C6 -117°; C6-C7-C8-C9 -118°; C7-C8-C9-C10 83°", "delta_e_kj_per_mol": 5.96}
{"conformer": "4", "shape": "C1-C2-C3-C4 -118°; C2-C3-C4-C5 179°; C3-C4-C5-C6 114°; C6-C7-C8-C9 119°; C7-C8-C9-C10 98°", "delta_e_kj_per_mol": 5.98}
{"conformer": "5", "shape": "C1-C2-C3-C4 115°; C2-C3-C4-C5 62°; C3-C4-C5-C6 113°; C6-C7-C8-C9 114°; C7-C8-C9-C10 107°", "delta_e_kj_per_mol": 6.97}

C[C@@H](COc1ccccc1)OC(=O)CCCl

{"conformer": "1", "shape": "C1-C2-C3-O4 -62°; C2-C3-O4-C5 -80°; C3-O4-C5-C6 180°; C1-C2-O11-C12 157°; C2-O11-C12-O13 1°", "delta_e_kj_per_mol": 0.00}
{"conformer": "2", "shape": "C1-C2-C3-O4 -173°; C2-C3-O4-C5 -179°; C3-O4-C5-C6 180°; C1-C2-O11-C12 82°; C2-O11-C12-O13 0°", "delta_e_kj_per_mol": 1.42}
{"conformer": "3", "shape": "C1-C2-C3-O4 54°; C2-C3-O4-C5 -180°; C3-O4-C5-C6 1°; C1-C2-O11-C12 159°; C2-O11-C12-O13 -1°", "delta_e_kj_per_mol": 1.97}
{"conformer": "4", "shape": "C1-C2-C3-O4 -64°; C2-C3-O4-C5 179°; C3-O4-C5-C6 0°; C1-C2-O11-C12 82°; C2-O11-C12-O13 1°", "delta_e_kj_per_mol": 2.54}
{"conformer": "5", "shape": "C1-C2-C3-O4 54°; C2-C3-O4-C5 177°; C3-O4-C5-C6 3°; C1-C2-O11-C12 158°; C2-O11-C12-O13 3°", "delta_e_kj_per_mol": 3.23}

CC(=O)N[C@@H]1C[C@H](C#N)C(=O)O1

{"conformer": "1", "shape": "C1-C2-N4-C5 -169°; C2-N4-C5-C6 -151°", "delta_e_kj_per_mol": 0.00}
{"conformer": "2", "shape": "C1-C2-N4-C5 169°; C2-N4-C5-C6 60°", "delta_e_kj_per_mol": 3.78}
{"conformer": "3", "shape": "C1-C2-N4-C5 170°; C2-N4-C5-C6 59°", "delta_e_kj_per_mol": 3.80}
{"conformer": "4", "shape": "C1-C2-N4-C5 -173°; C2-N4-C5-C6 -76°", "delta_e_kj_per_mol": 6.31}
{"conformer": "5", "shape": "C1-C2-N4-C5 14°; C2-N4-C5-C6 -167°", "delta_e_kj_per_mol": 7.85}

C1CCC[C@@H]2COCC[C@H]2CC1

{"conformer": "1", "shape": "C4 on C5 equatorial; C11 on C10 equatorial", "delta_e_kj_per_mol": 0.00}
{"conformer": "2", "shape": "C4 on C5 equatorial; C11 on C10 equatorial", "delta_e_kj_per_mol": 8.07}
{"conformer": "3", "shape": "C4 on C5 equatorial; C11 on C10 equatorial", "delta_e_kj_per_mol": 19.03}
{"conformer": "4", "shape": "differs in other angles", "delta_e_kj_per_mol": 20.06}
{"conformer": "5", "shape": "differs in other angles", "delta_e_kj_per_mol": 28.70}

COC(=O)CP(C)(C)=O

{"conformer": "1", "shape": "C1-O2-C3-O4 0°; O2-C3-C5-P6 103°; C3-C5-P6-C7 66°", "delta_e_kj_per_mol": 0.00}
{"conformer": "2", "shape": "C1-O2-C3-O4 -4°; O2-C3-C5-P6 -105°; C3-C5-P6-C7 -71°", "delta_e_kj_per_mol": 3.18}
{"conformer": "3", "shape": "C1-O2-C3-O4 0°; O2-C3-C5-P6 179°; C3-C5-P6-C7 56°", "delta_e_kj_per_mol": 3.50}

C=Cc1ccccc1C#COC(F)(F)F

{"conformer": "1", "shape": "C1-C2-C3-C4 23°; C10-O11-C12-F13 61°", "delta_e_kj_per_mol": 0.00}
{"conformer": "2", "shape": "C1-C2-C3-C4 -24°; C10-O11-C12-F13 61°", "delta_e_kj_per_mol": 0.25}
{"conformer": "3", "shape": "C1-C2-C3-C4 -23°; C10-O11-C12-F13 -180°", "delta_e_kj_per_mol": 0.67}
{"conformer": "4", "shape": "C1-C2-C3-C4 21°; C10-O11-C12-F13 -59°", "delta_e_kj_per_mol": 0.72}
{"conformer": "5", "shape": "C1-C2-C3-C4 -151°; C10-O11-C12-F13 -180°", "delta_e_kj_per_mol": 5.79}